Computed electron affinities of radicals (isolated molecules, 298.15 K, ±2 kJ/mol)

radical,anion,electron affinity (kJ/mol)
OC(C[S])CBr,OC(C[S-])CBr,263.5
C1[N]CC2CCSC2N1,C1[N-]CC2CCSC2N1,124.2
C=C[C](C=O)C(=O)OC,C=C[C-](C=O)C(=O)OC,258.6
[C]#Cc1cc2ccc(C#N)cc2o1,[C-]#Cc1cc2ccc(C#N)cc2o1,369.7
N[C]1CC(C(=O)O)OC1=O,N[C-]1CC(C(=O)O)OC1=O,177.7
NC1C[C](C(=O)O)OC1=O,NC1C[C-](C(=O)O)OC1=O,187.8
NC1CC(C([O])=O)OC1=O,NC1CC(C(=O)[O-])OC1=O,400.9
CSCN[CH]C#N,CSCN[CH-]C#N,121.8
NC(=O)C([O])Cc1nc(OC(=O)n2ncnn2)cnc1O,NC(=O)C([O-])Cc1nc(OC(=O)n2ncnn2)cnc1O,323.4
NC(=O)C(O)Cc1nc(OC(=O)n2ncnn2)cnc1[O],NC(=O)C(O)Cc1nc(OC(=O)n2ncnn2)cnc1[O-],382.6